**Calculated heats of reaction (isolated molecules, 298.15 K, from a machine-learned potential, ±0.7 kcal/mol)**

| reaction | ΔH (kcal/mol) | Gibbs energy of reaction (kcal/mol) |
| --- | --- | --- |
| C#CC1CC(C(=O)O)CCC1=O → C#CC1CCCCC1=O + O=C=O | -6.2 | -16.9 |
| C#CC1CC(C(=O)O)CCC1=O + [H][H] → C#CC1CC(C(=O)O)CCC1O | -18.2 | -9.2 |
| C#CC1CC(C(C)(C)C)CCC1=O + C → C#CC1CC(C)CCC1=O + CC(C)C | 1.9 | -0.2 |
| C#CC1CC(C(C)(C)C)CCC1=O + CN → C#CC1CC(C(C)(C)C)CCC1=NC + O | -1.0 | 0.2 |
| C#CC1CC(C(C)C)CCC1=O + NO → C#CC1CC(C(C)C)CCC1=NO + O | -11.3 | -9.6 |
| C#CC1CC(C(C)C)CCC1=O + C → C#CC1CC(CC)CCC1=O + CC | 2.9 | 1.7 |
| C#CC1CC(C(F)(F)F)CCC1=O + NO → C#CC1CC(C(F)(F)F)CCC1=NO + O | -11.8 | -10.1 |
| C#CC1CC(C(F)(F)F)CCC1=O + ClCl → C#CC1C(=O)CCC(C(F)(F)F)C1Cl + Cl | -26.6 | -25.7 |
| C#CC1CC(C=C)CCC1=O + C=CC=C → C#CC1CC(C2CC=CCC2)CCC1=O | -38.3 | -23.2 |
| C#CC1CC(C=C)CCC1=O + C → C#C + C=CC1CCC(=O)C(C)C1 | 4.8 | 4.8 |
| C#CC1CC(CC)CCC1=O + C → C#CC1CC(C)CCC1=O + CC | 2.1 | 1.4 |
| C#CC1CC(CC)CCC1=O + ClCl → C#CC1(Cl)CC(CC)CCC1=O + Cl | -26.0 | -25.4 |
| C#CC1CC(CN)CCC1=O + [H][H] → C#CC1CC(CN)CCC1O | -17.7 | -8.6 |
| C#CC1CC(CN)CCC1=O + C → C#CC1CC(C)CCC1=O + CN | 4.4 | 2.5 |
| C#CC1CC(Cc2ccccc2)CCC1=O + CO → C#CC1CC(Cc2ccccc2)CCC1(O)OC | -12.2 | 1.4 |
| C#CC1CC(Cc2ccccc2)CCC1=O + [H][H] → C#CC1CC(Cc2ccccc2)CCC1O | -17.6 | -8.5 |
| C#CC1CC(Cl)CCC1=O → C#CC1CC=CCC1=O + Cl | 15.3 | 4.3 |
| C#CC1CC(Cl)CCC1=O + CO → C#CC1CC(Cl)CCC1(O)OC | -12.8 | 0.8 |
| C#CC1CC(N(C)C)CCC1=O + [H][H] → C#CC1CC(N(C)C)CCC1O | -18.0 | -9.0 |
| C#CC1CC(N(C)C)CCC1=O + NO → C#CC1CC(N(C)C)CCC1=NO + O | -11.4 | -9.7 |
| C#CC1CC(O)CCC1=O + C → C#C + CC1CC(O)CCC1=O | 4.1 | 4.3 |
| C#CC1CC(O)CCC1=O + NO → C#CC1CC(O)CCC1=NO + O | -11.5 | -9.9 |
| C#CC1CC(OC(C)=O)CCC1=O + O → C#CC1CC(O)CCC1=O + CC(=O)O | 4.0 | 2.5 |
| C#CC1CC(OC(C)=O)CCC1=O + ClCl → C#CC1CC(OC(=O)CCl)CCC1=O + Cl | -22.8 | -21.5 |